Conformers (calculated, gas phase, atoms numbered as in the SMILES, hydrogens last, ±0.1 kcal/mol)

CC(C)(C)[C@H]1CCC[C@H]1C(F)(F)F:

| conformer | shape | energy above the lowest (kcal/mol) |
| --- | --- | --- |
| 1 | C1-C2-C5-C6 66°; C8-C9-C10-F11 -172° | 0.00 |
| 2 | C1-C2-C5-C6 58°; C8-C9-C10-F11 -59° | 2.64 |

CC(C)(C)[C@H]1CCC[C@@H]1C(F)(F)F:

| conformer | shape | energy above the lowest (kcal/mol) |
| --- | --- | --- |
| 1 | C1-C2-C5-C6 -64°; C8-C9-C10-F11 65° | 0.00 |
| 2 | C1-C2-C5-C6 -176°; C8-C9-C10-F11 -63° | 0.77 |
| 3 | C1-C2-C5-C6 159°; C8-C9-C10-F11 45° | 3.56 |

CC(C)(C)[C@H]1CCC[C@H]1C(N)=O:

| conformer | shape | energy above the lowest (kcal/mol) |
| --- | --- | --- |
| 1 | C1-C2-C5-C6 62°; C8-C9-C10-N11 -127°; C9-C10-N11-H30 10° | 0.00 |
| 2 | C1-C2-C5-C6 -177°; C8-C9-C10-N11 39°; C9-C10-N11-H30 -13° | 1.05 |
| 3 | C1-C2-C5-C6 -64°; C8-C9-C10-N11 -150°; C9-C10-N11-H30 -11° | 2.90 |
| 4 | C1-C2-C5-C6 -63°; C8-C9-C10-N11 23°; C9-C10-N11-H30 -171° | 3.91 |

CC(C)(C)[C@H]1CCC[C@@H]1C(N)=O:

| conformer | shape | energy above the lowest (kcal/mol) |
| --- | --- | --- |
| 1 | C1-C2-C5-C6 60°; C8-C9-C10-N11 97°; C9-C10-N11-H30 -173° | 0.00 |
| 2 | C1-C2-C5-C6 56°; C8-C9-C10-N11 168°; C9-C10-N11-H30 172° | 0.44 |
| 3 | C1-C2-C5-C6 179°; C8-C9-C10-N11 -61°; C9-C10-N11-H30 10° | 1.68 |

CC(C)(C)[C@H]1CCC[C@H]1C1CC1:

| conformer | shape | energy above the lowest (kcal/mol) |
| --- | --- | --- |
| 1 | C1-C2-C5-C6 180°; C8-C9-C10-C11 -72° | 0.00 |
| 2 | C1-C2-C5-C6 -65°; C8-C9-C10-C11 -149° | 2.09 |
| 3 | C1-C2-C5-C6 -70°; C8-C9-C10-C11 -85° | 2.77 |

CC(C)(C)[C@H]1CCC[C@@H]1CN:

| conformer | shape | energy above the lowest (kcal/mol) |
| --- | --- | --- |
| 1 | C1-C2-C5-C6 -64°; C8-C9-C10-N11 68°; C9-C10-N11-H31 -176° | 0.00 |
| 2 | C1-C2-C5-C6 -176°; C8-C9-C10-N11 60°; C9-C10-N11-H31 64° | 0.75 |
| 3 | C1-C2-C5-C6 173°; C8-C9-C10-N11 178°; C9-C10-N11-H31 60° | 0.79 |
| 4 | C1-C2-C5-C6 -67°; C8-C9-C10-N11 174°; C9-C10-N11-H31 -180° | 0.90 |
| 5 | C1-C2-C5-C6 -54°; C8-C9-C10-N11 -62°; C9-C10-N11-H31 166° | 1.40 |